**Electron affinities of radicals, calculated (isolated molecules, 298.15 K, machine-learned potential, ±2 kJ/mol)**

radical                        anion                           electron affinity (kJ/mol)
N[C](Cc1ccccc1)C(=O)OCC1CC1    N[C-](Cc1ccccc1)C(=O)OCC1CC1    114
[NH]C(Cc1ccccc1)C(=O)OCC1CC1   [NH-]C(Cc1ccccc1)C(=O)OCC1CC1   133
N[C](S)C(=O)OCC(N)=O           NC(=O)COC(=O)[C-](N)S           172
CC(C)CC=CC(=O)[CH]C1CC1        CC(C)CC=CC(=O)[CH-]C1CC1        173
NC(=O)[CH]OC(=O)C(N)S          NC(=O)[CH-]OC(=O)C(N)S          177
N#C[CH]C1C=C1C(F)F             N#C[CH-]C1C=C1C(F)F             180
[CH2]C(=O)NC1CCc2nn[nH]c2CCO1  [CH2-]C(=O)NC1CCc2nn[nH]c2CCO1  203
[O]CN(Cc1ncno1)B(O)OC=O        O=COB(O)N(C[O-])Cc1ncno1        265
[O]Cc1cc(C(F)(F)F)n[nH]1       [O-]Cc1cc(C(F)(F)F)n[nH]1       286
CC(=O)[N]C1CCc2nn[nH]c2CCO1    CC(=O)[N-]C1CCc2nn[nH]c2CCO1    305
NC(=O)COC(=O)C(N)[S]           NC(=O)COC(=O)C(N)[S-]           312
CC(=O)NC1CCC2=C(CCO1)[N]N=N2   CC(=O)NC1CCc2nn[n-]c2CCO1       328
[NH]C(=O)COC(=O)C(N)S          [NH-]C(=O)COC(=O)C(N)S          338
OCC1=CC(C(F)(F)F)=N[N]1        OCc1cc(C(F)(F)F)n[n-]1          372
[O]B(OC=O)N(CO)Cc1ncno1        O=COB([O-])N(CO)Cc1ncno1        403